Distorted molecules, computed positions (Å), relaxed positions (Å), forces (eV/Å, ±0.009) and work on the way back, half of force times distance (eV). Atoms in the order of the SMILES, hydrogens last

C=C[C@H](CC)OC/C=C\O

C1: at (1.639, -2.617, -0.513); relaxed (1.631, -2.612, -0.488); force (0.812, 2.026, 1.467); work (0.020)
C2: at (1.550, -1.293, -0.122); relaxed (1.541, -1.329, -0.142); force (-0.157, -3.944, -1.601); work (0.088)
C3: at (0.562, -0.400, -0.705); relaxed (0.528, -0.379, -0.703); force (-1.185, 1.208, -0.411); work (0.032)
C4: at (1.227, 0.765, -1.426); relaxed (1.185, 0.781, -1.432); force (-1.316, 1.640, 0.805); work (0.038)
C5: at (0.185, 1.768, -2.063); relaxed (0.179, 1.723, -2.077); force (1.224, -3.022, -0.504); work (0.068)
O6: at (-0.249, 0.178, 0.323); relaxed (-0.267, 0.184, 0.337); force (-0.213, -0.089, 0.429); work (0.005)
C7: at (-1.173, -0.751, 0.898); relaxed (-1.186, -0.734, 0.914); force (-0.564, 1.180, 0.490); work (0.018)
C8: at (-1.957, -0.105, 2.032); relaxed (-1.949, -0.076, 2.019); force (1.642, 1.899, -0.765); work (0.039)
C9: at (-1.759, 1.146, 2.534); relaxed (-1.749, 1.144, 2.527); force (-0.404, -1.139, -0.496); work (0.001)
O10: at (-0.849, 2.072, 2.150); relaxed (-0.822, 2.053, 2.148); force (0.816, -0.658, -1.040); work (0.018)
H11: at (2.435, -3.251, -0.100); relaxed (2.394, -3.256, -0.078); force (-0.473, 0.263, -0.227); work (0.007)
H12: at (0.948, -3.064, -1.199); relaxed (0.941, -3.047, -1.201); force (-0.218, -0.003, -0.286); work (0.001)
H13: at (2.217, -0.899, 0.585); relaxed (2.232, -0.905, 0.579); force (0.825, 0.501, 0.823); work (0.002)
H14: at (-0.131, -0.910, -1.401); relaxed (-0.134, -0.920, -1.394); force (0.419, -0.083, 0.149); work (0.000)
H15: at (1.836, 1.320, -0.682); relaxed (1.811, 1.319, -0.716); force (-0.135, -0.376, -0.444); work (0.009)
H16: at (1.855, 0.354, -2.171); relaxed (1.855, 0.363, -2.186); force (0.764, -0.248, -0.794); work (0.005)
H17: at (-0.453, 2.171, -1.356); relaxed (-0.475, 2.168, -1.330); force (-1.200, 0.756, 1.474); work (0.031)
H18: at (-0.400, 1.218, -2.796); relaxed (-0.444, 1.189, -2.794); force (-0.264, -0.120, 0.033); work (0.008)
H19: at (0.647, 2.526, -2.611); relaxed (0.688, 2.526, -2.607); force (0.996, 1.281, -0.622); work (0.019)
H20: at (-0.674, -1.613, 1.295); relaxed (-0.647, -1.611, 1.288); force (0.514, -0.610, 0.013); work (0.006)
H21: at (-1.862, -1.064, 0.117); relaxed (-1.873, -1.085, 0.134); force (-0.142, -0.211, -0.171); work (0.002)
H22: at (-2.739, -0.682, 2.423); relaxed (-2.743, -0.663, 2.457); force (-0.938, -0.648, 0.591); work (0.006)
H23: at (-2.407, 1.517, 3.322); relaxed (-2.364, 1.510, 3.336); force (0.148, -0.038, -0.048); work (0.003)
H24: at (-0.308, 1.676, 1.402); relaxed (-0.331, 1.659, 1.413); force (-0.950, 0.433, 1.135); work (0.013)

Sum of the work: 0.439 eV. Energy above the relaxed shape: 0.441 eV

O=Cc1cccc(/C=C\[C@H]2CO2)c1

O1: at (-1.465, -3.715, 1.832); relaxed (-1.465, -3.627, 1.864); force (2.474, 4.060, -1.186); work (0.160)
C2: at (-0.693, -2.763, 1.379); relaxed (-0.723, -2.824, 1.346); force (-3.381, -5.235, 1.285); work (0.189)
C3: at (-0.930, -1.373, 1.321); relaxed (-0.964, -1.364, 1.327); force (-1.977, 1.927, -0.004); work (0.042)
C4: at (-2.127, -0.844, 1.877); relaxed (-2.098, -0.825, 1.934); force (1.472, 0.776, 0.387); work (0.040)
C5: at (-2.286, 0.542, 1.926); relaxed (-2.283, 0.548, 1.928); force (1.984, -1.434, -1.952); work (-0.003)
C6: at (-1.348, 1.341, 1.279); relaxed (-1.347, 1.377, 1.315); force (0.632, -0.691, 0.462); work (-0.004)
C7: at (-0.175, 0.826, 0.699); relaxed (-0.220, 0.849, 0.680); force (-0.804, 0.855, -0.729); work (0.035)
C8: at (0.768, 1.772, 0.081); relaxed (0.756, 1.754, 0.052); force (-0.569, -3.678, -2.035); work (0.066)
C9: at (1.417, 1.540, -1.063); relaxed (1.435, 1.525, -1.081); force (-2.744, -4.724, 0.377); work (0.007)
C10: at (1.284, 0.240, -1.968); relaxed (1.243, 0.348, -1.951); force (-2.651, 4.643, 2.171); work (0.324)
C11: at (2.020, 0.235, -3.194); relaxed (2.018, 0.183, -3.180); force (-4.244, -6.040, -2.117); work (0.146)
O12: at (2.328, -0.572, -2.020); relaxed (2.346, -0.579, -2.017); force (2.682, -1.704, -0.561); work (0.029)
C13: at (-0.033, -0.539, 0.620); relaxed (-0.033, -0.537, 0.708); force (-1.260, -0.724, 2.166); work (0.095)
H14: at (0.156, -3.117, 0.876); relaxed (0.203, -3.150, 0.842); force (1.683, -0.380, -0.630); work (0.057)
H15: at (-2.792, -1.467, 2.428); relaxed (-2.804, -1.492, 2.409); force (-0.370, -0.591, 0.051); work (0.009)
H16: at (-3.118, 0.968, 2.331); relaxed (-3.152, 0.981, 2.403); force (-2.068, 1.011, 1.140); work (0.083)
H17: at (-1.457, 2.391, 1.274); relaxed (-1.494, 2.450, 1.322); force (-0.223, 0.982, 0.077); work (0.035)
H18: at (0.902, 2.642, 0.542); relaxed (0.934, 2.689, 0.571); force (0.557, 3.467, 1.903); work (0.118)
H19: at (2.111, 2.150, -1.403); relaxed (2.169, 2.253, -1.404); force (3.028, 3.121, -1.455); work (0.249)
H20: at (0.300, -0.179, -1.938); relaxed (0.277, -0.138, -1.898); force (-0.456, -0.419, -0.014); work (-0.004)
H21: at (1.514, -0.471, -4.114); relaxed (1.600, -0.388, -3.998); force (1.658, 2.198, 2.579); work (0.312)
H22: at (2.675, 0.918, -3.469); relaxed (2.745, 0.939, -3.447); force (2.954, 3.020, -0.989); work (0.124)
H23: at (0.817, -1.029, 0.283); relaxed (0.857, -0.972, 0.269); force (1.624, -0.437, -0.928); work (0.027)

Sum of the work: 2.136 eV. Energy above the relaxed shape: 2.151 eV